# Geometry (computed, isolated molecules, Å, at the energy minimum)

28
C10H15ClO2
C 3.520 -0.521 1.296
H -0.332 0.390 0.708
H 3.806 -1.222 2.081
H 0.563 -0.660 -2.598
O 1.966 1.237 1.709
H 1.354 -1.965 1.637
H 0.536 -0.791 2.687
H 1.095 1.626 -1.657
C 1.009 -0.934 1.716
C -2.438 -1.143 0.886
Cl -3.217 2.426 -0.309
H -2.662 -0.090 1.001
H -0.996 -0.651 -1.773
O 0.703 -0.837 -0.606
C 0.093 1.216 -1.702
H -0.733 3.131 -1.659
H -0.976 -2.623 0.569
C -1.190 -1.566 0.691
C -2.378 1.701 -1.725
C -0.936 2.068 -1.696
C -0.006 -0.651 0.621
H 4.255 0.274 1.218
H -2.881 2.105 -2.599
C 0.030 -0.280 -1.728
H -2.551 0.632 -1.670
H 3.466 -1.084 0.363
H -3.264 -1.838 0.947
C 2.163 0.048 1.591

Structure: C=C[C@@H](CC(C)=O)OC/C=C\CCl